## Isomers of C3H3N3OS (computed, isolated molecules, 298.15 K, from a machine-learned potential, ±1.5 kJ/mol)

isomer	ΔH relative to the lowest isomer listed (kJ/mol)
N#CNC(=S)NC=O	0.0
O/N=C\c1csnn1	216.0
O=CNc1cnns1	55.3
O/N=C/c1cnsn1	145.5
O/N=C/c1nncs1	200.5
O/N=C\c1ncns1	130.2
CC(=O)c1nnns1	113.2
O/N=C\c1cnns1	218.8